Proton affinities of CC(=O)N1CCOC1 (calculated, gas phase, 298.15 K, ±1.9 kJ/mol):

ion formed         atom  proton affinity (kJ/mol)
CC(=[OH+])N1CCOC1  O     904
CC(=O)N1CC[OH+]C1  O     798